# Computed reaction thermochemistry (gas phase, 298.15 K, ±0.019 to 0.04 eV)

| reaction | type | ΔH (eV) |
| --- | --- | --- |
| CCC(=O)N(C)COC + O (water) ⇌ CCC(=O)O (propionic acid) + CNCOC | hydrolysis of the C(=O)-N bond | 0.194 |
| CCC(=O)N(C)COC + ClCl (chlorine) ⇌ CCC(=O)N(CCl)COC + Cl (hydrogen chloride) | chlorination of a saturated carbon | -1.295 |
| NCN1CC([N+](=O)[O-])CC1=O + ClCl (chlorine) ⇌ NCN1C(=O)CC([N+](=O)[O-])C1Cl + Cl (hydrogen chloride) | chlorination of a saturated carbon | -1.386 |
| NCN1CC([N+](=O)[O-])CC1=O + 3 [H][H] (hydrogen) ⇌ NCN1CC(N)CC1=O + 2 O (water) | reduction of the nitro group with hydrogen | -4.567 |
| CC(C#N)CC#N + ClCl (chlorine) ⇌ N#CCC(C#N)CCl + Cl (hydrogen chloride) | chlorination of a saturated carbon | -1.112 |
| CC(C#N)CC#N + ClCl (chlorine) ⇌ CC(C#N)C(Cl)C#N + Cl (hydrogen chloride) | chlorination of a saturated carbon | -0.947 |
| NCNc1cccc(Cc2ccccc2)c1 + ClCl (chlorine) ⇌ NC(Cl)Nc1cccc(Cc2ccccc2)c1 + Cl (hydrogen chloride) | chlorination of a saturated carbon | -1.478 |
| NCNc1cccc(Cc2ccccc2)c1 + ClCl (chlorine) ⇌ NCNc1cccc(Cc2cccc(Cl)c2)c1 + Cl (hydrogen chloride) | chlorination of the aromatic ring | -1.268 |
| COC(=O)c1ccc(C2CC2)cc1C(=O)OC + C (methane) ⇌ COC(=O)c1ccc(C2CC2)cc1C + COC=O (methyl formate) | exchange of groups with methane | 0.231 |
| COC(=O)c1ccc(C2CC2)cc1C(=O)OC + C (methane) ⇌ COC(=O)c1cc(C2CC2)ccc1C + COC=O (methyl formate) | exchange of groups with methane | 0.257 |
| C1CNC2CCC2C1 + [H][H] (hydrogen) ⇌ CCC1CCCCN1 | opening of the four-membered ring with hydrogen | -1.559 |
| C1CNC2CCC2C1 + ClCl (chlorine) ⇌ ClC1CNC2CCC2C1 + Cl (hydrogen chloride) | chlorination of a saturated carbon | -1.419 |
| C=Cc1cnc(C(=O)OC)cn1 + ClCl (chlorine) ⇌ C=Cc1cnc(C(=O)OC)c(Cl)n1 + Cl (hydrogen chloride) | chlorination of the aromatic ring | -1.116 |
| C=Cc1cnc(C(=O)OC)cn1 + Cl (hydrogen chloride) ⇌ COC(=O)c1cnc(C(C)Cl)cn1 | addition of hydrogen chloride to the C=C bond | -0.565 |
| C=CC1CCC(=O)C(C(C)=O)C1 + O (water) ⇌ CC(=O)C1CC(CCO)CCC1=O | addition of water to the C=C bond | -0.354 |
| C=CC1CCC(=O)C(C(C)=O)C1 + CO (methanol) ⇌ C=CC1CCC(=O)C(C(C)(O)OC)C1 | addition of methanol to the carbonyl group | -0.432 |
| C#CCC(=O)Br + C (methane) ⇌ C#CC (propyne) + CC(=O)Br | exchange of groups with methane | -0.080 |
| C#CCC(=O)Br + Cl (hydrogen chloride) ⇌ C#CCC(=O)Cl + Br (hydrogen bromide) | exchange of bromine for chlorine | 0.042 |
| CBc1ccc(Cl)cc1 + ClCl (chlorine) ⇌ CBc1ccc(Cl)cc1Cl + Cl (hydrogen chloride) | chlorination of the aromatic ring | -1.158 |
| CCC(=O)S + ClCl (chlorine) ⇌ O=C(S)CCCl + Cl (hydrogen chloride) | chlorination of a saturated carbon | -1.177 |
| CCC(=O)S + C (methane) ⇌ CC (ethane) + CC(=O)S | exchange of groups with methane | 0.128 |